# Computed geometry (isolated molecules, Å, at the energy minimum)

## O=CC[SiH3], C2H6OSi

Rotational constants (GHz): 16.234, 2.954, 2.776

10
C2H6OSi
H 0.6354 1.9476 0.5752
H -0.0402 -1.6184 0.2042
H -0.1103 0.4192 -2.0892
Si 0.2020 0.6506 1.1296
C -0.5569 -0.3006 -1.3793
H 1.0957 0.2717 2.2382
H 1.3405 -0.7529 -0.5243
C 0.2978 -0.6703 -0.2128
O -1.6802 -0.7092 -1.5553
H -1.1838 0.7624 1.6137

## C[Si](C)(C)C/C(=N\O)[Si](C)(C)C, C8H21NOSi2

Rotational constants (GHz): 1.011, 0.452, 0.391

33
C8H21NOSi2
C 0.6674 -2.7965 -2.2643
C -1.6762 -1.6435 -0.6624
H 0.2532 0.1183 -3.6929
H 1.2166 0.7416 -1.0267
H -2.1439 1.5047 0.5686
Si -0.1450 -1.2354 -1.6474
H -0.0166 -3.3732 -2.8889
C 0.7132 -0.1258 0.8522
H -1.3104 -0.6912 -3.7685
H 1.5523 -2.5698 -2.8613
H -2.3627 -2.2439 -1.2618
H 0.9763 -3.4193 -1.4252
C -0.6220 -0.1647 -3.1058
N 0.7658 -1.0994 1.6869
H -1.4251 -2.2056 0.2366
H -0.8089 2.1904 3.7590
H -1.2743 0.5313 3.3636
O 1.2266 -2.2887 1.0572
H 0.3485 0.8668 3.9546
H -1.5601 3.1484 0.8226
H 1.2293 -2.9098 1.7890
C -1.2647 2.1468 0.5057
H -1.1145 0.7520 -2.7767
H -0.9656 2.2079 -0.5422
C 1.5573 2.7013 1.5163
H 1.2573 3.6838 1.8845
H 2.3850 2.3490 2.1326
Si 0.1233 1.5066 1.5825
H -2.2050 -0.7391 -0.3589
C -0.4569 1.2511 3.3296
C 1.0967 -0.2519 -0.5900
H 1.9268 2.8273 0.4977
H 2.0563 -0.7697 -0.6663

## N#CCc1ncccc1Oc1ccccc1, C13H10N2O

Rotational constants (GHz): 0.897, 0.391, 0.315

26
C13H10N2O
C 1.1087 -2.0726 -0.2753
H 0.2465 0.8847 1.7893
C 2.5900 -1.7865 -0.2458
C -0.5012 2.1635 -1.2638
C -1.2035 3.2976 -0.8659
N 3.1731 -0.3083 1.8387
C -0.0037 1.3092 -0.2937
H 3.1197 -2.7337 -0.1827
C -0.1817 1.5590 1.0605
H 2.9061 -1.2596 -1.1457
O 0.7404 0.2087 -0.6953
N 0.7215 -3.3315 -0.1007
C 0.2023 -1.0241 -0.4525
H -1.5947 3.9731 -1.6131
C -1.1577 -1.2866 -0.4154
C 2.9365 -0.9583 0.9125
C -0.5907 -3.5883 -0.0812
C -1.5570 -2.6034 -0.2226
H -1.9490 4.4396 0.7905
H -0.8702 -4.6225 0.0645
C -1.4029 3.5593 0.4846
H -1.8753 -0.4875 -0.5329
H -2.6053 -2.8605 -0.1865
H -0.3314 1.9389 -2.3066
H -1.0304 2.8994 2.4950
C -0.8902 2.6904 1.4442